Relaxed molecules, computed positions (Å). Atoms in the order of the SMILES, hydrogens last

## O=C(O)CC[C@H](O)[C@@H](O)C(=O)O

atom	x (Å)	y (Å)	z (Å)
O1	1.841	1.076	1.739
C2	1.565	1.960	0.957
O3	2.105	3.180	1.056
C4	0.602	1.865	-0.191
C5	0.195	0.454	-0.594
C6	-0.661	-0.297	0.421
O7	0.102	-0.992	1.403
C8	-1.525	-1.367	-0.249
O9	-2.471	-0.758	-1.078
C10	-0.696	-2.359	-1.059
O11	-0.997	-2.634	-2.192
O12	0.343	-2.905	-0.438
H13	2.681	3.171	1.832
H14	-0.277	2.449	0.092
H15	1.052	2.393	-1.031
H16	-0.393	0.541	-1.507
H17	1.077	-0.145	-0.829
H18	-1.350	0.401	0.907
H19	0.812	-0.394	1.692
H20	-2.012	-1.933	0.553
H21	-2.447	-1.258	-1.907
H22	0.455	-2.441	0.418

## O=C(/C=C\[C@H](O)[N+](=O)[O-])CCO

atom	x (Å)	y (Å)	z (Å)
O1	-1.096	-0.135	-0.363
C2	-0.142	0.620	-0.247
C3	1.250	0.168	-0.004
C4	1.728	-1.071	0.191
C5	1.019	-2.402	0.214
O6	-0.096	-2.564	-0.533
N7	0.733	-2.643	1.722
O8	1.698	-2.963	2.399
O9	-0.398	-2.456	2.117
C10	-0.326	2.111	-0.333
C11	-1.766	2.513	-0.589
O12	-2.217	2.073	-1.854
H13	1.971	0.974	0.048
H14	2.786	-1.151	0.408
H15	1.727	-3.191	-0.021
H16	-0.654	-1.768	-0.445
H17	0.322	2.486	-1.130
H18	0.045	2.549	0.598
H19	-1.844	3.598	-0.594
H20	-2.406	2.131	0.210
H21	-2.334	1.122	-1.791

## N#Cc1ccc(C/C=C/C(N)=O)cc1

atom	x (Å)	y (Å)	z (Å)
N1	2.469	-3.046	3.739
C2	2.191	-2.403	2.817
C3	1.844	-1.605	1.677
C4	1.995	-0.219	1.725
C5	1.655	0.547	0.620
C6	1.165	-0.051	-0.542
C7	0.756	0.790	-1.717
C8	-0.677	1.235	-1.688
C9	-1.566	0.946	-0.738
C10	-2.957	1.464	-0.847
N11	-3.771	1.105	0.183
O12	-3.346	2.151	-1.773
C13	1.019	-1.437	-0.576
C14	1.355	-2.216	0.522
H15	2.378	0.247	2.622
H16	1.771	1.622	0.657
H17	0.927	0.239	-2.645
H18	1.390	1.679	-1.776
H19	-1.017	1.848	-2.516
H20	-1.300	0.339	0.119
H21	-3.444	0.546	0.946
H22	-4.721	1.424	0.174
H23	0.638	-1.911	-1.470
H24	1.246	-3.291	0.490